Computed enthalpies of isomers (isolated molecules, 298.15 K):

C14H14BrN (±0.011 eV)

| isomer | enthalpy above the lowest of these (eV) |
| --- | --- |
| C=C[C@H](Br)C[C@@H](C=C)c1ccc(C#N)cc1 | 0.023 |
| C=C[C@H](Br)C[C@H](C=C)c1ccc(C#N)cc1 | 0.000 |

C14H16N4O3S (±0.014 eV)

| isomer | enthalpy above the lowest of these (eV) |
| --- | --- |
| O[C@H](c1cc(Oc2ncco2)cnn1)[C@@H]1CCN[C@H]2CS[C@H]12 | 0.478 |
| O[C@H](c1cc(Oc2ncco2)cnn1)[C@H]1CCN[C@@H]2CS[C@@H]12 | 0.413 |
| O[C@H](c1cc(Oc2ncco2)cnn1)[C@H]1CCN[C@H]2CS[C@@H]12 | 0.213 |
| O[C@H](c1cc(Oc2ncco2)cnn1)[C@H]1CCN[C@@H]2CS[C@H]12 | 0.000 |

C11H11N3O2S (±0.012 eV)

| isomer | enthalpy above the lowest of these (eV) |
| --- | --- |
| CC[C@H]1Cc2nc(O)cnc2[C@@](C#N)(C=O)S1 | 0.045 |
| CC[C@H]1Cc2nc(O)cnc2[C@](C#N)(C=O)S1 | 0.000 |

C18H16N2O4 (±0.04 eV)

| isomer | enthalpy above the lowest of these (eV) |
| --- | --- |
| CN(CC(=O)Oc1ccccc1)c1ncccc1Oc1ccco1 | 2.179 |
| NC(=O)c1cc2c(c(C(=O)Oc3ccccc3)c1)C[C@H](C=O)CN2 | 0.000 |

C7H10N2O2 (±0.009 eV)

| isomer | enthalpy above the lowest of these (eV) |
| --- | --- |
| CN(C)[C@H]1C[C@@H](C#N)C(=O)O1 | 0.005 |
| CN(C)[C@H]1C[C@H](C#N)C(=O)O1 | 0.000 |

C17H26N2O (±0.04 eV)

| isomer | enthalpy above the lowest of these (eV) |
| --- | --- |
| C=C[C@H]1CCCN[C@@]1(CNc1ccccc1)C[C@H](C)O | 1.013 |
| CN(c1ccccn1)[C@H]1CCCCC[C@@H]2OCCC[C@@H]12 | 0.854 |
| c1cc2c(cn1)[C@H](CN[C@@H]1CCCCO1)CCCCC2 | 0.608 |
| CC(C)c1cccc(NC(=O)[C@H]2CCNC2)c1C(C)C | 0.000 |

C7H10O4 (±0.009 eV)

| isomer | enthalpy above the lowest of these (eV) |
| --- | --- |
| O=C(O)[C@H]1C[C@@H](O)CCC1=O | 0.028 |
| O=C(O)[C@H]1C[C@H](O)CCC1=O | 0.000 |

C3H3F3OS (±0.008 eV)

| isomer | enthalpy above the lowest of these (eV) |
| --- | --- |
| FC(F)(F)O/C=C/S | 0.093 |
| FC(F)(F)O/C=C\S | 0.000 |